Computed geometry (isolated molecules, Å, at the energy minimum):

21
C8H11NO
C 0.8741 0.9723 3.8092
H -1.6075 -1.8374 -1.2661
H -1.8964 -1.4536 -3.5922
N 1.1731 1.5393 4.7709
C 0.4965 0.2603 2.5916
H -0.7853 -0.3077 -4.3739
C -0.2088 -0.8025 -0.0400
C 0.5106 1.1251 1.3529
H 0.1564 1.1076 -0.7873
O -0.5073 -0.5028 -2.3842
H 1.1148 2.9182 2.3068
H -0.2382 -1.4688 0.8146
C 0.1412 0.4812 0.0952
H 0.8381 3.0053 0.4778
H -0.2012 -1.9100 -3.8739
H 0.0745 -2.2887 -1.5386
C 0.8410 2.4220 1.3873
C -0.5873 -1.4343 -1.3378
H 1.1786 -0.5825 2.4651
C -0.8678 -1.0816 -3.6172
H -0.4994 -0.1614 2.7398

Structure: C=C(/C=C/COC)CC#N